## Calculated interaction energies (gas phase, molecules kept rigid in the shapes that they have in contact, zero with the same shapes far apart, machine-learned potential, ±0.4 kJ/mol)

### NC[N+](=O)[O-] and acetamide (CC(N)=O), N···H

distance (Å): energy (kJ/mol)
1.77: -22
1.97: -35
2.17: -38
2.37: -36
2.57: -33
2.87: -26
3.17: -20
3.67: -13
4.17: -8
5.17: -4
6.17: -2
8.17: -1

### C#CCO and formaldehyde (C=O), H···O

1.50: -8
1.70: -25
1.90: -28
2.10: -27
2.30: -23
2.60: -17
2.90: -12
3.40: -7
3.90: -4
4.90: -2
5.90: -1
7.90: 0

### OB(O)CBr and OC=O, B···O

2.32: -22
2.52: -39
2.72: -43
2.92: -41
3.12: -36
3.42: -28
3.72: -21
4.22: -13
4.72: -8
5.72: -4
6.72: -2
8.72: -1

### C/C=C/N(C)C and acetylene (C#C), N···H

1.84: -6
2.04: -15
2.24: -17
2.44: -16
2.64: -14
2.94: -10
3.24: -8
3.74: -5
4.24: -3
5.24: -1
6.24: -1
8.24: 0

### CC(=O)C1=CC1 and ethylene (C=C), C···C

3.00: -6
3.20: -11
3.40: -12
3.60: -12
3.80: -10
4.10: -8
4.40: -6
4.90: -4
5.40: -2
6.40: -1
7.40: 0
9.40: 0

### chloromethane (CCl) and chloroform (ClC(Cl)Cl), Cl···Cl

3.52: -9
3.72: -15
3.92: -16
4.12: -15
4.32: -13
4.62: -11
4.92: -8
5.42: -5
5.92: -3
6.92: -1
7.92: -1
9.92: 0